**Bond strengths (computed, isolated molecules, 298.15 K, machine-learned potential, ±2 kJ/mol)**

NS(=O)(=O)c1ccns1

{"bond": "N-S", "radicals_formed": "amino radical ([NH2]) + O=[S](=O)c1ccns1", "bond_dissociation_enthalpy_kj_per_mol": 326}
{"bond": "C-S", "radicals_formed": "N[S](=O)=O + [c]1ccns1", "bond_dissociation_enthalpy_kj_per_mol": 355}
{"bond": "N-H", "radicals_formed": "[NH]S(=O)(=O)c1ccns1 + hydrogen atom ([H])", "bond_dissociation_enthalpy_kj_per_mol": 447}
{"bond": "C-H", "radicals_formed": "NS(=O)(=O)c1[c]cns1 + hydrogen atom ([H])", "bond_dissociation_enthalpy_kj_per_mol": 493}
{"bond": "C-H", "radicals_formed": "NS(=O)(=O)c1c[c]ns1 + hydrogen atom ([H])", "bond_dissociation_enthalpy_kj_per_mol": 467}

NS(=O)(=O)c1ccoc1

{"bond": "N-S", "radicals_formed": "amino radical ([NH2]) + O=[S](=O)c1ccoc1", "bond_dissociation_enthalpy_kj_per_mol": 326}
{"bond": "C-S", "radicals_formed": "N[S](=O)=O + [c]1ccoc1", "bond_dissociation_enthalpy_kj_per_mol": 379}
{"bond": "N-H", "radicals_formed": "[NH]S(=O)(=O)c1ccoc1 + hydrogen atom ([H])", "bond_dissociation_enthalpy_kj_per_mol": 444}
{"bond": "C-H", "radicals_formed": "NS(=O)(=O)c1[c]coc1 + hydrogen atom ([H])", "bond_dissociation_enthalpy_kj_per_mol": 509}
{"bond": "C-H", "radicals_formed": "NS(=O)(=O)c1c[c]oc1 + hydrogen atom ([H])", "bond_dissociation_enthalpy_kj_per_mol": 505}
{"bond": "C-H", "radicals_formed": "NS(=O)(=O)c1[c]occ1 + hydrogen atom ([H])", "bond_dissociation_enthalpy_kj_per_mol": 511}

NS(=O)(=O)c1ccsc1

{"bond": "N-S", "radicals_formed": "amino radical ([NH2]) + O=[S](=O)c1ccsc1", "bond_dissociation_enthalpy_kj_per_mol": 322}
{"bond": "C-S", "radicals_formed": "N[S](=O)=O + [c]1ccsc1", "bond_dissociation_enthalpy_kj_per_mol": 364}
{"bond": "N-H", "radicals_formed": "[NH]S(=O)(=O)c1ccsc1 + hydrogen atom ([H])", "bond_dissociation_enthalpy_kj_per_mol": 443}
{"bond": "C-H", "radicals_formed": "NS(=O)(=O)c1[c]csc1 + hydrogen atom ([H])", "bond_dissociation_enthalpy_kj_per_mol": 491}
{"bond": "C-H", "radicals_formed": "NS(=O)(=O)c1c[c]sc1 + hydrogen atom ([H])", "bond_dissociation_enthalpy_kj_per_mol": 494}
{"bond": "C-H", "radicals_formed": "NS(=O)(=O)c1[c]scc1 + hydrogen atom ([H])", "bond_dissociation_enthalpy_kj_per_mol": 503}

NS(=O)(=O)c1cnc(OC(=O)c2cccnn2)c2snnc12

{"bond": "N-S", "radicals_formed": "amino radical ([NH2]) + O=C(Oc1ncc([S](=O)=O)c2nnsc12)c1cccnn1", "bond_dissociation_enthalpy_kj_per_mol": 335}
{"bond": "C-S", "radicals_formed": "N[S](=O)=O + O=C(Oc1nc[c]c2nnsc12)c1cccnn1", "bond_dissociation_enthalpy_kj_per_mol": 359}
{"bond": "C-O", "radicals_formed": "NS(=O)(=O)c1cn[c]c2snnc12 + [O]C(=O)c1cccnn1", "bond_dissociation_enthalpy_kj_per_mol": 416}
{"bond": "C-O", "radicals_formed": "NS(=O)(=O)c1cnc([O])c2snnc12 + O=[C]c1cccnn1", "bond_dissociation_enthalpy_kj_per_mol": 330}
{"bond": "C-C", "radicals_formed": "NS(=O)(=O)c1cnc(O[C]=O)c2snnc12 + [c]1cccnn1", "bond_dissociation_enthalpy_kj_per_mol": 420}
{"bond": "N-H", "radicals_formed": "[NH]S(=O)(=O)c1cnc(OC(=O)c2cccnn2)c2snnc12 + hydrogen atom ([H])", "bond_dissociation_enthalpy_kj_per_mol": 453}
{"bond": "C-H", "radicals_formed": "NS(=O)(=O)c1[c]nc(OC(=O)c2cccnn2)c2snnc12 + hydrogen atom ([H])", "bond_dissociation_enthalpy_kj_per_mol": 471}
{"bond": "C-H", "radicals_formed": "NS(=O)(=O)c1cnc(OC(=O)c2[c]ccnn2)c2snnc12 + hydrogen atom ([H])", "bond_dissociation_enthalpy_kj_per_mol": 477}
{"bond": "C-H", "radicals_formed": "NS(=O)(=O)c1cnc(OC(=O)c2c[c]cnn2)c2snnc12 + hydrogen atom ([H])", "bond_dissociation_enthalpy_kj_per_mol": 471}
{"bond": "C-H", "radicals_formed": "NS(=O)(=O)c1cnc(OC(=O)c2cc[c]nn2)c2snnc12 + hydrogen atom ([H])", "bond_dissociation_enthalpy_kj_per_mol": 460}

NS(=O)(=O)c1cnc[nH]1

{"bond": "N-S", "radicals_formed": "amino radical ([NH2]) + O=[S](=O)c1cnc[nH]1", "bond_dissociation_enthalpy_kj_per_mol": 324}
{"bond": "C-S", "radicals_formed": "N[S](=O)=O + [c]1cnc[nH]1", "bond_dissociation_enthalpy_kj_per_mol": 380}
{"bond": "N-H", "radicals_formed": "[NH]S(=O)(=O)c1cnc[nH]1 + hydrogen atom ([H])", "bond_dissociation_enthalpy_kj_per_mol": 445}
{"bond": "C-H", "radicals_formed": "NS(=O)(=O)c1[c]nc[nH]1 + hydrogen atom ([H])", "bond_dissociation_enthalpy_kj_per_mol": 495}
{"bond": "C-H", "radicals_formed": "NS(=O)(=O)c1cn[c][nH]1 + hydrogen atom ([H])", "bond_dissociation_enthalpy_kj_per_mol": 491}
{"bond": "N-H", "radicals_formed": "NS(=O)(=O)C1=CN=C[N]1 + hydrogen atom ([H])", "bond_dissociation_enthalpy_kj_per_mol": 409}

NS(=O)(=O)c1cncc(O)n1

{"bond": "N-S", "radicals_formed": "amino radical ([NH2]) + O=[S](=O)c1cncc(O)n1", "bond_dissociation_enthalpy_kj_per_mol": 326}
{"bond": "C-S", "radicals_formed": "N[S](=O)=O + Oc1cnc[c]n1", "bond_dissociation_enthalpy_kj_per_mol": 325}
{"bond": "C-O", "radicals_formed": "NS(=O)(=O)c1cnc[c]n1 + hydroxyl radical ([OH])", "bond_dissociation_enthalpy_kj_per_mol": 481}
{"bond": "N-H", "radicals_formed": "[NH]S(=O)(=O)c1cncc(O)n1 + hydrogen atom ([H])", "bond_dissociation_enthalpy_kj_per_mol": 449}
{"bond": "C-H", "radicals_formed": "NS(=O)(=O)c1[c]ncc(O)n1 + hydrogen atom ([H])", "bond_dissociation_enthalpy_kj_per_mol": 469}
{"bond": "C-H", "radicals_formed": "NS(=O)(=O)c1cn[c]c(O)n1 + hydrogen atom ([H])", "bond_dissociation_enthalpy_kj_per_mol": 453}
{"bond": "O-H", "radicals_formed": "NS(=O)(=O)c1cncc([O])n1 + hydrogen atom ([H])", "bond_dissociation_enthalpy_kj_per_mol": 402}

NS(=O)(=O)c1cncnc1

{"bond": "N-S", "radicals_formed": "amino radical ([NH2]) + O=[S](=O)c1cncnc1", "bond_dissociation_enthalpy_kj_per_mol": 326}
{"bond": "C-S", "radicals_formed": "N[S](=O)=O + [c]1cncnc1", "bond_dissociation_enthalpy_kj_per_mol": 348}
{"bond": "N-H", "radicals_formed": "[NH]S(=O)(=O)c1cncnc1 + hydrogen atom ([H])", "bond_dissociation_enthalpy_kj_per_mol": 446}
{"bond": "C-H", "radicals_formed": "NS(=O)(=O)c1[c]ncnc1 + hydrogen atom ([H])", "bond_dissociation_enthalpy_kj_per_mol": 451}
{"bond": "C-H", "radicals_formed": "NS(=O)(=O)c1cn[c]nc1 + hydrogen atom ([H])", "bond_dissociation_enthalpy_kj_per_mol": 458}

NS(=O)(=O)c1cncnc1C(=O)Nc1cncc2cncnc12

{"bond": "N-S", "radicals_formed": "amino radical ([NH2]) + O=C(Nc1cncc2cncnc12)c1ncncc1[S](=O)=O", "bond_dissociation_enthalpy_kj_per_mol": 336}
{"bond": "C-S", "radicals_formed": "N[S](=O)=O + O=C(Nc1cncc2cncnc12)c1[c]cncn1", "bond_dissociation_enthalpy_kj_per_mol": 352}
{"bond": "C-C", "radicals_formed": "NS(=O)(=O)c1[c]ncnc1 + O=[C]Nc1cncc2cncnc12", "bond_dissociation_enthalpy_kj_per_mol": 416}
{"bond": "C-N", "radicals_formed": "NS(=O)(=O)c1cncnc1[C]=O + [NH]c1cncc2cncnc12", "bond_dissociation_enthalpy_kj_per_mol": 379}
{"bond": "C-N", "radicals_formed": "[NH]C(=O)c1ncncc1S(N)(=O)=O + [c]1cncc2cncnc12", "bond_dissociation_enthalpy_kj_per_mol": 505}
{"bond": "N-H", "radicals_formed": "[NH]S(=O)(=O)c1cncnc1C(=O)Nc1cncc2cncnc12 + hydrogen atom ([H])", "bond_dissociation_enthalpy_kj_per_mol": 462}
{"bond": "C-H", "radicals_formed": "NS(=O)(=O)c1[c]ncnc1C(=O)Nc1cncc2cncnc12 + hydrogen atom ([H])", "bond_dissociation_enthalpy_kj_per_mol": 460}
{"bond": "C-H", "radicals_formed": "NS(=O)(=O)c1cn[c]nc1C(=O)Nc1cncc2cncnc12 + hydrogen atom ([H])", "bond_dissociation_enthalpy_kj_per_mol": 460}
{"bond": "N-H", "radicals_formed": "NS(=O)(=O)c1cncnc1C(=O)[N]c1cncc2cncnc12 + hydrogen atom ([H])", "bond_dissociation_enthalpy_kj_per_mol": 437}
{"bond": "C-H", "radicals_formed": "NS(=O)(=O)c1cncnc1C(=O)Nc1[c]ncc2cncnc12 + hydrogen atom ([H])", "bond_dissociation_enthalpy_kj_per_mol": 460}
{"bond": "C-H", "radicals_formed": "NS(=O)(=O)c1cncnc1C(=O)Nc1cn[c]c2cncnc12 + hydrogen atom ([H])", "bond_dissociation_enthalpy_kj_per_mol": 447}
{"bond": "C-H", "radicals_formed": "NS(=O)(=O)c1cncnc1C(=O)Nc1cncc2[c]ncnc12 + hydrogen atom ([H])", "bond_dissociation_enthalpy_kj_per_mol": 445}
{"bond": "C-H", "radicals_formed": "NS(=O)(=O)c1cncnc1C(=O)Nc1cncc2cn[c]nc12 + hydrogen atom ([H])", "bond_dissociation_enthalpy_kj_per_mol": 458}